Reaction enthalpies from bond strengths, calculated (isolated molecules, 298.15 K, bond dissociation enthalpies in kJ/mol, machine-learned potential, ±2 kJ/mol)

C=Cc1cccc(C(=O)OCN(C)C)c1 + Br → C=Cc1cccc(Br)c1 + CN(C)COC=O
Broken: C-C in C=Cc1cccc(C(=O)OCN(C)C)c1 441.7, Br-H in Br 364.7
Formed: C-Br in C=Cc1cccc(Br)c1 343.3, C-H in CN(C)COC=O 405.2
ΔH = 806.4 - 748.5 = 57.9 kJ/mol

Nc1ccnc(Cl)n1 + C → Cc1nccc(N)n1 + Cl
Broken: C-Cl in Nc1ccnc(Cl)n1 391.4, C-H in C 438.0
Formed: C-C in Cc1nccc(N)n1 426.8, Cl-H in Cl 431.1
ΔH = 829.4 - 857.9 = -28.5 kJ/mol